## Enthalpies of isomers (computed, gas phase, 298.15 K)

### C6H7NO3 (±0.009 eV)

isomer	ΔH relative to the lowest isomer listed (eV)
C#C[C@H]1CO[C@H]([N+](=O)[O-])C1	0.000
C#C[C@H]1CO[C@@H]([N+](=O)[O-])C1	0.034

### C8H10N2 (±0.009 eV)

isomer	ΔH relative to the lowest isomer listed (eV)
C/N=C(\C)c1ccncc1	0.000
C/N=C(/C)c1ccncc1	0.060

### C11H10O5 (±0.03 eV)

isomer	ΔH relative to the lowest isomer listed (eV)
CC(=O)COC(=O)c1cccc(C(=O)O)c1	0.000
CC(=O)c1cccc(C(=O)OCC(=O)O)c1	0.024
COC(=O)c1c(C=O)cccc1OC(C)=O	0.814
COc1ccc(C(=O)C(=O)CC(=O)O)cc1	1.037
O=C(O)CC(=O)C(=O)COc1ccccc1	1.227

### C11H18ClF3 (±0.011 eV)

isomer	ΔH relative to the lowest isomer listed (eV)
CC(C)(C)[C@H]1CC[C@H](C(F)(F)F)[C@H](Cl)C1	0.000
CC(C)(C)[C@H]1CC[C@H](C(F)(F)F)[C@@H](Cl)C1	0.016
CC(C)(C)[C@H]1CC[C@@H](C(F)(F)F)[C@H](Cl)C1	0.016

### C15H20O2 (±0.012 eV)

isomer	ΔH relative to the lowest isomer listed (eV)
COC(=O)[C@H]1CCCC[C@@H]1Cc1ccccc1	0.000
COC(=O)[C@H]1CCCC[C@H]1Cc1ccccc1	0.043

### C10H12BrN (±0.01 eV)

isomer	ΔH relative to the lowest isomer listed (eV)
NCc1cccc(/C=C/CBr)c1	0.000
NCc1cccc(/C=C\CBr)c1	0.044

### C5H6F2N4O (±0.02 eV)

isomer	ΔH relative to the lowest isomer listed (eV)
NC(=O)n1cnc(CC(F)F)n1	0.000
CC(=O)Nc1nn[nH]c1C(F)F	1.210
NCn1cc(C(F)(F)C=O)nn1	2.312
O/N=C/Nc1cc(C(F)F)n[nH]1	2.797
CO/C(=C/n1ncnn1)C(F)F	3.357

### C6H13NO (±0.016 eV)

isomer	ΔH relative to the lowest isomer listed (eV)
CC(=O)NCC(C)C	0.000
CCCN(C)C(C)=O	0.377
N[C@H]1CCC[C@@H](O)C1	0.393
CC(=O)CC[C@H](C)N	0.509
C[C@H]1CCN(CO)C1	1.055
C[C@](N)(CO)C1CC1	1.517
C/C(=C\CO)N(C)C	1.781
COCN[C@H]1C[C@@H]1C	2.189